# Vibrations, calculated (isolated molecules, harmonic)

## COC(=O)[C@@]1([C@@H](O)S)CCC[C@H](O)[C@@H]1NC(=O)CO, C11H19NO6S

Frequencies (harmonic, cm-1): 41, 56, 63, 72, 93, 110, 125, 126, 139, 166, 178, 191, 198, 215, 220, 246, 247, 262, 268, 292, 322, 334, 338, 384, 419, 433, 450, 476, 509, 564, 573, 590, 609, 632, 675, 707, 728, 749, 808, 819, 836, 871, 887, 917, 944, 968, 984, 992, 1008, 1038, 1071, 1079, 1094, 1101, 1114, 1146, 1172, 1183, 1188, 1204, 1208, 1223, 1233, 1248, 1270, 1278, 1311, 1324, 1335, 1346, 1371, 1374, 1376, 1388, 1395, 1398, 1410, 1440, 1477, 1482, 1483, 1487, 1496, 1503, 1508, 1515, 1558, 1734, 1751, 2718, 3016, 3031, 3054, 3059, 3061, 3067, 3069, 3073, 3097, 3109, 3120, 3160, 3173, 3185, 3588, 3668, 3844, 3853
Zero-point energy: 8.499 eV
Entropy at 298.15 K (vibrations below 60 cm^-1 counted as 60): 609.8 J/(mol K)
Rotational constants (GHz): 0.414, 0.318, 0.279

## COC(=O)[C@@]1([C@H](O)S)CCC[C@@H](O)[C@@H]1NC(=O)CO, C11H19NO6S

Frequencies (harmonic, cm-1): 34, 39, 51, 56, 69, 89, 107, 121, 132, 153, 156, 197, 203, 214, 224, 250, 277, 303, 315, 326, 361, 370, 387, 408, 423, 434, 440, 459, 481, 522, 545, 566, 582, 608, 650, 683, 734, 756, 776, 818, 868, 885, 896, 916, 949, 974, 1009, 1037, 1043, 1054, 1087, 1090, 1101, 1118, 1133, 1140, 1160, 1180, 1185, 1217, 1223, 1243, 1252, 1263, 1265, 1275, 1297, 1319, 1330, 1340, 1346, 1366, 1378, 1392, 1397, 1414, 1441, 1466, 1469, 1481, 1490, 1498, 1499, 1506, 1509, 1511, 1574, 1718, 1760, 2710, 3018, 3023, 3035, 3045, 3052, 3054, 3070, 3071, 3090, 3100, 3121, 3144, 3155, 3189, 3553, 3706, 3747, 3751
Zero-point energy: 8.494 eV
Entropy at 298.15 K (vibrations below 60 cm^-1 counted as 60): 614.8 J/(mol K)
Rotational constants (GHz): 0.416, 0.286, 0.247

## O=C(O)CN(OC(F)(F)F)C(=O)O, C4H4F3NO5

Frequencies (harmonic, cm-1): 45, 53, 73, 91, 97, 112, 196, 256, 323, 335, 392, 460, 476, 499, 542, 563, 579, 632, 635, 657, 685, 731, 792, 838, 881, 908, 986, 1116, 1171, 1173, 1227, 1235, 1277, 1310, 1321, 1336, 1435, 1446, 1476, 1817, 1841, 3110, 3166, 3771, 3801
Zero-point energy: 2.843 eV
Entropy at 298.15 K (vibrations below 60 cm^-1 counted as 60): 462.2 J/(mol K)
Rotational constants (GHz): 1.147, 0.609, 0.478

## Cl[P@@H]C[C@H]1CO1, C3H6ClOP

Frequencies (harmonic, cm-1): 49, 103, 148, 262, 374, 417, 507, 688, 742, 840, 865, 872, 914, 1005, 1059, 1110, 1159, 1181, 1208, 1265, 1300, 1437, 1458, 1535, 2390, 3037, 3094, 3108, 3159, 3205
Zero-point energy: 2.386 eV
Entropy at 298.15 K (vibrations below 60 cm^-1 counted as 60): 356.5 J/(mol K)
Rotational constants (GHz): 4.746, 1.202, 1.081

## Cc1ccc(CN(C=O)C[SiH3])cc1, C10H15NOSi

Frequencies (harmonic, cm-1): 20, 38, 47, 54, 65, 116, 163, 194, 224, 284, 304, 338, 357, 390, 408, 412, 476, 508, 549, 590, 648, 688, 730, 749, 767, 821, 852, 854, 856, 918, 937, 956, 958, 974, 979, 986, 1015, 1017, 1040, 1065, 1131, 1173, 1202, 1222, 1234, 1247, 1288, 1319, 1327, 1341, 1386, 1418, 1421, 1438, 1445, 1474, 1490, 1497, 1502, 1556, 1627, 1666, 1736, 2244, 2254, 2272, 2982, 3030, 3040, 3042, 3086, 3106, 3108, 3130, 3164, 3166, 3182, 3184
Zero-point energy: 6.167 eV
Entropy at 298.15 K (vibrations below 60 cm^-1 counted as 60): 500.4 J/(mol K)
Rotational constants (GHz): 1.316, 0.415, 0.386

## O=[N+]([O-])c1ccc([C@@H]2C=CCC[C@H]2CO)cc1, C13H15NO3

Frequencies (harmonic, cm-1): 32, 43, 54, 61, 102, 130, 163, 179, 226, 250, 266, 282, 321, 365, 383, 419, 424, 444, 525, 531, 556, 594, 641, 665, 710, 714, 738, 773, 822, 854, 860, 872, 878, 903, 940, 966, 977, 988, 995, 1000, 1032, 1036, 1065, 1098, 1120, 1126, 1134, 1142, 1191, 1192, 1197, 1224, 1236, 1262, 1280, 1293, 1308, 1334, 1339, 1360, 1378, 1383, 1386, 1401, 1425, 1451, 1454, 1485, 1500, 1525, 1532, 1582, 1647, 1653, 1701, 3001, 3013, 3015, 3039, 3042, 3049, 3065, 3090, 3149, 3172, 3182, 3187, 3232, 3232, 3861
Zero-point energy: 7.157 eV
Entropy at 298.15 K (vibrations below 60 cm^-1 counted as 60): 518.2 J/(mol K)
Rotational constants (GHz): 1.046, 0.237, 0.210